# Tautomeric equilibria (computed, isolated molecules, 298.15 K, ±1.5 kJ/mol)

tautomer A,tautomer B,ΔH (A to B) (kJ/mol),ΔG (A to B) (kJ/mol),B at equilibrium (%)
C=NC(=O)CC1CCC1,C=NC(O)=CC1CCC1,54.8,57.3,<1
C=NC(=O)CC1CO1,C=NC(O)=CC1CO1,33.4,36.0,<1
C=NC(=O)CC=O,C=NC(O)=CC=O,-4.1,1.4,36
C=NC(=O)CCC,C=NC(O)=CCC,55.9,57.0,<1